## Bond dissociation enthalpy by substituent, calculated (isolated molecules, 298.15 K, from a machine-learned potential, ±0.5 kcal/mol)

substituent	molecule	product	bond dissociation enthalpy (kcal/mol)
isopropenyl	C=C(C)CC(N)(C#N)CCO	C=C(C)CC([NH])(C#N)CCO + [H]	102.6
4-pyridyl	N#CC(N)(CCO)Cc1ccncc1	N#CC([NH])(CCO)Cc1ccncc1 + [H]	103.4
H	CC(N)(C#N)CCO	CC([NH])(C#N)CCO + [H]	103.2
tert-butyl	CC(C)(C)CC(N)(C#N)CCO	CC(C)(C)CC([NH])(C#N)CCO + [H]	101.1
2-oxopropyl	CC(=O)CCC(N)(C#N)CCO	CC(=O)CCC([NH])(C#N)CCO + [H]	102.6
cyclopropyl	N#CC(N)(CCO)CC1CC1	N#CC([NH])(CCO)CC1CC1 + [H]	103.1

substituent	molecule	product	bond dissociation enthalpy (kcal/mol)
methyl	Cc1ccc2c(C(C)C)c[nH]c2c1	Cc1[c]cc2c(C(C)C)c[nH]c2c1 + [H]	112.3
methylthio	CSc1ccc2c(C(C)C)c[nH]c2c1	CSc1[c]cc2c(C(C)C)c[nH]c2c1 + [H]	112.0
mercapto	CC(C)c1c[nH]c2cc(S)ccc12	CC(C)c1c[nH]c2cc(S)[c]cc12 + [H]	113.2
trifluoromethyl	CC(C)c1c[nH]c2cc(C(F)(F)F)ccc12	CC(C)c1c[nH]c2cc(C(F)(F)F)[c]cc12 + [H]	114.4
fluoro	CC(C)c1c[nH]c2cc(F)ccc12	CC(C)c1c[nH]c2cc(F)[c]cc12 + [H]	115.3
bromo	CC(C)c1c[nH]c2cc(Br)ccc12	CC(C)c1c[nH]c2cc(Br)[c]cc12 + [H]	114.3
methoxy	COc1ccc2c(C(C)C)c[nH]c2c1	COc1[c]cc2c(C(C)C)c[nH]c2c1 + [H]	113.2
chloro	CC(C)c1c[nH]c2cc(Cl)ccc12	CC(C)c1c[nH]c2cc(Cl)[c]cc12 + [H]	114.6

substituent	molecule	product	bond dissociation enthalpy (kcal/mol)
2-hydroxyethyl	O=C(OCF)OCCCO	O=C(O[CH]F)OCCCO + [H]	103.3
nitro	O=C(OCF)OC[N+](=O)[O-]	O=C(O[CH]F)OC[N+](=O)[O-] + [H]	103.1
methoxymethyl	COCCOC(=O)OCF	COCCOC(=O)O[CH]F + [H]	102.7
H	COC(=O)OCF	COC(=O)O[CH]F + [H]	102.2
acetamido	CC(=O)NCOC(=O)OCF	CC(=O)NCOC(=O)O[CH]F + [H]	100.7
fluoro	O=C(OCF)OCF	O=C(O[CH]F)OCF + [H]	102.4
aminomethyl	NCCOC(=O)OCF	NCCOC(=O)O[CH]F + [H]	102.5
cyclobutyl	O=C(OCF)OCC1CCC1	O=C(O[CH]F)OCC1CCC1 + [H]	102.3